Computed enthalpies of homolysis (gas phase, 298.15 K, some bonds left out, ±0.02 eV)

OOCC=COC(F)(F)F:

| bond | radicals formed | enthalpy of homolysis (eV) |
| --- | --- | --- |
| O-O | [OH] + [O]CC=COC(F)(F)F | 1.954 |
| C-O | [O]O + [CH2]C=COC(F)(F)F | 2.352 |
| C-O | [CH]=CCOO + [O]C(F)(F)F | 4.768 |
| C-O | [O]C=CCOO + F[C](F)F | 3.370 |
| C-F | OOCC=CO[C](F)F + [F] | 5.545 |
| O-H | [O]OCC=COC(F)(F)F + [H] | 3.749 |
| C-H | OOC[C]=COC(F)(F)F + [H] | 4.898 |
| C-H | OOCC=[C]OC(F)(F)F + [H] | 4.874 |

CC(C)c1cc2cccc(-c3ccccc3)c2[nH]1:

| bond | radicals formed | enthalpy of homolysis (eV) |
| --- | --- | --- |
| C-C | [CH3] + C[CH]c1cc2cccc(-c3ccccc3)c2[nH]1 | 3.217 |
| C-C | C[CH]C + [c]1cc2cccc(-c3ccccc3)c2[nH]1 | 4.730 |
| C-C | CC(C)c1cc2ccc[c]c2[nH]1 + [c]1ccccc1 | 5.192 |
| C-H | [CH2]C(C)c1cc2cccc(-c3ccccc3)c2[nH]1 + [H] | 4.410 |
| C-H | C[C](C)c1cc2cccc(-c3ccccc3)c2[nH]1 + [H] | 3.625 |
| C-H | CC(C)c1[c]c2cccc(-c3ccccc3)c2[nH]1 + [H] | 5.181 |
| C-H | CC(C)c1cc2[c]ccc(-c3ccccc3)c2[nH]1 + [H] | 4.907 |
| C-H | CC(C)c1cc2c[c]cc(-c3ccccc3)c2[nH]1 + [H] | 4.897 |
| C-H | CC(C)c1cc2cc[c]c(-c3ccccc3)c2[nH]1 + [H] | 4.906 |
| C-H | CC(C)c1cc2cccc(-c3[c]cccc3)c2[nH]1 + [H] | 4.835 |
| C-H | CC(C)c1cc2cccc(-c3c[c]ccc3)c2[nH]1 + [H] | 4.873 |
| C-H | CC(C)c1cc2cccc(-c3cc[c]cc3)c2[nH]1 + [H] | 4.895 |
| N-H | CC(C)C1=Cc2cccc(-c3ccccc3)c2[N]1 + [H] | 3.992 |

C=Cc1cccc(C=CC#N)c1:

| bond | radicals formed | enthalpy of homolysis (eV) |
| --- | --- | --- |
| C-C | [CH]=C + N#CC=Cc1c[c]ccc1 | 5.036 |
| C-C | C=Cc1c[c]ccc1 + [CH]=CC#N | 5.194 |
| C-C | [CH]=Cc1cccc(C=C)c1 + [C]#N | 5.754 |
| C-H | [CH]=Cc1cccc(C=CC#N)c1 + [H] | 4.811 |
| C-H | C=[C]c1cccc(C=CC#N)c1 + [H] | 4.475 |
| C-H | C=Cc1[c]ccc(C=CC#N)c1 + [H] | 4.882 |
| C-H | C=Cc1c[c]cc(C=CC#N)c1 + [H] | 4.903 |
| C-H | C=Cc1cc[c]c(C=CC#N)c1 + [H] | 4.879 |
| C-H | C=Cc1cccc([C]=CC#N)c1 + [H] | 4.610 |
| C-H | C=Cc1cccc(C=[C]C#N)c1 + [H] | 4.607 |
| C-H | C=Cc1[c]c(C=CC#N)ccc1 + [H] | 4.814 |

O=COc1ccccc1:

| bond | radicals formed | enthalpy of homolysis (eV) |
| --- | --- | --- |
| C-O | [CH]=O + [O]c1ccccc1 | 3.291 |
| C-O | [O]C=O + [c]1ccccc1 | 4.443 |
| C-H | O=COc1[c]cccc1 + [H] | 4.979 |
| C-H | O=COc1c[c]ccc1 + [H] | 4.902 |
| C-H | O=COc1cc[c]cc1 + [H] | 4.918 |

CC(C)CSCC=O:

| bond | radicals formed | enthalpy of homolysis (eV) |
| --- | --- | --- |
| C-C | [CH3] + C[CH]CSCC=O | 3.773 |
| C-C | C[CH]C + [CH2]SCC=O | 3.556 |
| C-S | [CH2]C(C)C + O=CC[S] | 3.289 |
| C-S | CC(C)C[S] + [CH2]C=O | 2.907 |
| C-C | [CH2]SCC(C)C + [CH]=O | 3.308 |
| C-H | [CH2]C(C)CSCC=O + [H] | 4.411 |
| C-H | C[C](C)CSCC=O + [H] | 4.134 |
| C-H | CC(C)[CH]SCC=O + [H] | 4.089 |
| C-H | CC(C)CS[CH]C=O + [H] | 3.623 |
| C-H | CC(C)CSC[C]=O + [H] | 3.917 |

COc1cncn1C#N:

| bond | radicals formed | enthalpy of homolysis (eV) |
| --- | --- | --- |
| C-O | [CH3] + N#Cn1cncc1[O] | 2.205 |
| C-O | C[O] + N#Cn1[c]cnc1 | 4.714 |
| C-N | COC1=CN=C[N]1 + [C]#N | 3.731 |
| C-H | [CH2]Oc1cncn1C#N + [H] | 4.330 |
| C-H | COc1[c]ncn1C#N + [H] | 5.158 |
| C-H | COc1cn[c]n1C#N + [H] | 5.108 |

CC(=O)OC1CCC(Cl)CC1:

| bond | radicals formed | enthalpy of homolysis (eV) |
| --- | --- | --- |
| C-C | [CH3] + O=[C]OC1CCC(Cl)CC1 | 4.056 |
| C-O | C[C]=O + [O]C1CCC(Cl)CC1 | 4.364 |
| C-O | CC([O])=O + ClC1CC[CH]CC1 | 3.933 |
| C-Cl | CC(=O)OC1CC[CH]CC1 + [Cl] | 3.730 |
| C-H | [CH2]C(=O)OC1CCC(Cl)CC1 + [H] | 4.275 |
| C-H | CC(=O)O[C]1CCC(Cl)CC1 + [H] | 4.311 |
| C-H | CC(=O)OC1[CH]CC(Cl)CC1 + [H] | 4.354 |
| C-H | CC(=O)OC1C[CH]C(Cl)CC1 + [H] | 4.264 |
| C-H | CC(=O)OC1CC[C](Cl)CC1 + [H] | 4.199 |

Fc1nnn(C#CNCc2ccc3[nH]nnc3n2)n1:

| bond | radicals formed | enthalpy of homolysis (eV) |
| --- | --- | --- |
| C-F | [F] + C(#Cn1n[c]nn1)NCc1ccc2[nH]nnc2n1 | 5.690 |
| C-N | FC1=N[N]N=N1 + [C]#CNCc1ccc2[nH]nnc2n1 | 4.490 |
| C-N | [C]#Cn1nnc(F)n1 + [NH]Cc1ccc2[nH]nnc2n1 | 5.154 |
| C-N | [NH]C#Cn1nnc(F)n1 + [CH2]c1ccc2[nH]nnc2n1 | 2.494 |
| C-C | [CH2]NC#Cn1nnc(F)n1 + [c]1ccc2[nH]nnc2n1 | 4.127 |
| N-H | Fc1nnn(C#C[N]Cc2ccc3[nH]nnc3n2)n1 + [H] | 3.638 |
| C-H | Fc1nnn(C#CN[CH]c2ccc3[nH]nnc3n2)n1 + [H] | 3.761 |
| C-H | Fc1nnn(C#CNCc2[c]cc3[nH]nnc3n2)n1 + [H] | 4.947 |
| C-H | Fc1nnn(C#CNCc2c[c]c3[nH]nnc3n2)n1 + [H] | 4.912 |
| N-H | Fc1nnn(C#CNCc2ccc3c(n2)N=N[N]3)n1 + [H] | 4.600 |